# Computed bonds broken and formed (isolated molecules, 298.15 K, bond dissociation enthalpies in kJ/mol, from a machine-learned potential, ±2 kJ/mol)

C=C(C)c1ccccn1 + Cl -> C=C(C)c1ccc(Cl)cn1 + [H][H]
Broken: C-H in C=C(C)c1ccccn1 475.4, Cl-H in Cl 431.1
Formed: C-Cl in C=C(C)c1ccc(Cl)cn1 406.1, H-H in [H][H] 435.4
ΔH = 906.5 - 841.5 = 65.0 kJ/mol